Reaction enthalpies from bond strengths, calculated (isolated molecules, 298.15 K, bond dissociation enthalpies in kJ/mol, machine-learned potential, ±2 kJ/mol):

CN(c1ccccc1S(N)(=O)=O)C(F)F + S (hydrogen sulfide) → FC(F)S + CNc1ccccc1S(N)(=O)=O: ΔH 19 kJ/mol
  broken: C-N in CN(c1ccccc1S(N)(=O)=O)C(F)F 341, S-H in S (hydrogen sulfide) 380
  formed: C-S in FC(F)S 316, N-H in CNc1ccccc1S(N)(=O)=O 386

CC(=O)OCC(=O)NCC#N + ClCl (chlorine) → Cl (hydrogen chloride) + CC(=O)OC(Cl)C(=O)NCC#N: ΔH -108 kJ/mol
  broken: H-C in CC(=O)OCC(=O)NCC#N 388, Cl-Cl in ClCl (chlorine) 242
  formed: H-Cl in Cl (hydrogen chloride) 431, C-Cl in CC(=O)OC(Cl)C(=O)NCC#N 307

CC(=O)NCC(C)(C)Cl + S (hydrogen sulfide) → CC(=O)NS + CC(C)(C)Cl: ΔH 58 kJ/mol
  broken: N-C in CC(=O)NCC(C)(C)Cl 407, S-H in S (hydrogen sulfide) 380
  formed: N-S in CC(=O)NS 304, C-H in CC(C)(C)Cl 425

C#Cc1cccc(C=O)c1Cl + OO (hydrogen peroxide) → O=Cc1cccc(O)c1Cl + C#CO (hydroxyacetylene): ΔH -194 kJ/mol
  broken: C-C in C#Cc1cccc(C=O)c1Cl 586, O-O in OO (hydrogen peroxide) 210
  formed: C-O in O=Cc1cccc(O)c1Cl 478, C-O in C#CO (hydroxyacetylene) 512

COC(=O)C1=CC(c2ccc(Cl)cc2)C1 + ClCl (chlorine) → O=C(OCCl)C1=CC(c2ccc(Cl)cc2)C1 + Cl (hydrogen chloride): ΔH -112 kJ/mol
  broken: C-H in COC(=O)C1=CC(c2ccc(Cl)cc2)C1 415, Cl-Cl in ClCl (chlorine) 242
  formed: C-Cl in O=C(OCCl)C1=CC(c2ccc(Cl)cc2)C1 338, H-Cl in Cl (hydrogen chloride) 431